## Calculated heats of reaction (isolated molecules, 298.15 K, from a machine-learned potential, ±0.5 kcal/mol)

reaction: ΔH (kcal/mol) | Gibbs energy of reaction (kcal/mol)
C#CC(C)CC(C)=O + C = C#CCCC(C)=O + CC: 3.8 | 2.4
C#CC(C)CC(N)=O + O = C#CC(C)CC(=O)O + N: 0.9 | 1.3
C#CC(C)CC=C + Cl = C#CC(C)CCCCl: -15.2 | -4.5
C#CC(C)CF + [H][H] = C=CC(C)CF: -40.3 | -31.6